## Bond lengths and angles (computed, isolated molecules, atoms numbered as in the SMILES, hydrogens last)

### CCNC(=O)NCCc1ccccc1

| bond | length (Å) |
| --- | --- |
| C1-C2 | 1.520 |
| C2-N3 | 1.454 |
| N3-C4 | 1.376 |
| C4=O5 | 1.219 |
| C4-N6 | 1.379 |
| N6-C7 | 1.451 |
| C7-C8 | 1.533 |
| C8-C9 | 1.503 |
| C9:C10 | 1.396 |
| C10:C11 | 1.390 |
| C11:C12 | 1.391 |
| C12:C13 | 1.390 |
| C13:C14 | 1.392 |
| C14:C9 | 1.396 |

| angle | value (degrees) |
| --- | --- |
| C1-C2-N3 | 113.3 |
| C2-N3-C4 | 118.6 |
| N3-C4-O5 | 122.9 |
| N3-C4-N6 | 114.2 |
| O5-C4-N6 | 122.9 |
| C4-N6-C7 | 117.9 |
| N6-C7-C8 | 113.3 |
| C7-C8-C9 | 111.6 |
| C8-C9-C10 | 120.8 |
| C8-C9-C14 | 120.7 |
| C10-C9-C14 | 118.5 |
| C9-C10-C11 | 120.9 |
| C10-C11-C12 | 120.1 |
| C11-C12-C13 | 119.6 |

### CCNC(=O)NCN

| bond | length (Å) |
| --- | --- |
| C1-C2 | 1.521 |
| C2-N3 | 1.451 |
| N3-C4 | 1.363 |
| C4=O5 | 1.219 |
| C4-N6 | 1.389 |
| N6-C7 | 1.442 |
| C7-N8 | 1.460 |

| angle | value (degrees) |
| --- | --- |
| C1-C2-N3 | 112.9 |
| C2-N3-C4 | 118.9 |
| N3-C4-O5 | 124.3 |
| N3-C4-N6 | 114.4 |
| O5-C4-N6 | 121.3 |
| C4-N6-C7 | 122.9 |
| N6-C7-N8 | 109.9 |

### CCNC(=O)NCOC(C)=O

| bond | length (Å) |
| --- | --- |
| C1-C2 | 1.520 |
| C2-N3 | 1.453 |
| N3-C4 | 1.368 |
| C4=O5 | 1.216 |
| C4-N6 | 1.387 |
| N6-C7 | 1.418 |
| C7-O8 | 1.446 |
| O8-C9 | 1.341 |
| C9-C10 | 1.497 |
| C9=O11 | 1.209 |

| angle | value (degrees) |
| --- | --- |
| C1-C2-N3 | 113.4 |
| C2-N3-C4 | 119.1 |
| N3-C4-O5 | 123.4 |
| N3-C4-N6 | 113.8 |
| O5-C4-N6 | 122.8 |
| C4-N6-C7 | 118.9 |
| N6-C7-O8 | 113.6 |
| C7-O8-C9 | 114.5 |
| O8-C9-C10 | 111.3 |
| O8-C9-O11 | 123.3 |
| C10-C9-O11 | 125.3 |

### CN(C)CNC(=O)NCBr

| bond | length (Å) |
| --- | --- |
| C1-N2 | 1.456 |
| N2-C3 | 1.453 |
| N2-C4 | 1.455 |
| C4-N5 | 1.441 |
| N5-C6 | 1.375 |
| C6=O7 | 1.214 |
| C6-N8 | 1.384 |
| N8-C9 | 1.407 |
| C9-Br10 | 1.987 |

| angle | value (degrees) |
| --- | --- |
| C1-N2-C3 | 110.8 |
| C1-N2-C4 | 111.5 |
| C3-N2-C4 | 109.8 |
| N2-C4-N5 | 111.9 |
| C4-N5-C6 | 124.5 |
| N5-C6-O7 | 122.6 |
| N5-C6-N8 | 113.8 |
| O7-C6-N8 | 123.6 |
| C6-N8-C9 | 118.1 |
| N8-C9-Br10 | 113.0 |

### CN(C)CNC(=O)NCC(C)(C)C

| bond | length (Å) |
| --- | --- |
| C1-N2 | 1.453 |
| N2-C3 | 1.454 |
| N2-C4 | 1.457 |
| C4-N5 | 1.441 |
| N5-C6 | 1.390 |
| C6=O7 | 1.220 |
| C6-N8 | 1.361 |
| N8-C9 | 1.446 |
| C9-C10 | 1.535 |
| C10-C11 | 1.526 |
| C10-C12 | 1.526 |
| C10-C13 | 1.527 |

| angle | value (degrees) |
| --- | --- |
| C1-N2-C3 | 110.7 |
| C1-N2-C4 | 109.7 |
| C3-N2-C4 | 111.4 |
| N2-C4-N5 | 111.7 |
| C4-N5-C6 | 122.7 |
| N5-C6-O7 | 121.2 |
| N5-C6-N8 | 113.9 |
| O7-C6-N8 | 124.9 |
| C6-N8-C9 | 120.8 |
| N8-C9-C10 | 114.4 |
| C9-C10-C11 | 110.4 |
| C9-C10-C12 | 107.4 |
| C9-C10-C13 | 110.1 |
| C11-C10-C12 | 109.7 |

### CN(C)CNC(=O)NCC=O

| bond | length (Å) |
| --- | --- |
| C1-N2 | 1.452 |
| N2-C3 | 1.455 |
| N2-C4 | 1.455 |
| C4-N5 | 1.438 |
| N5-C6 | 1.375 |
| C6=O7 | 1.219 |
| C6-N8 | 1.377 |
| N8-C9 | 1.436 |
| C9-C10 | 1.510 |
| C10=O11 | 1.205 |

| angle | value (degrees) |
| --- | --- |
| C1-N2-C3 | 111.0 |
| C1-N2-C4 | 109.6 |
| C3-N2-C4 | 111.7 |
| N2-C4-N5 | 112.1 |
| C4-N5-C6 | 124.6 |
| N5-C6-O7 | 122.0 |
| N5-C6-N8 | 114.1 |
| O7-C6-N8 | 123.9 |
| C6-N8-C9 | 116.4 |
| N8-C9-C10 | 113.6 |
| C9-C10-O11 | 123.9 |